**Enthalpies of isomers (calculated, isolated molecules, 298.15 K)**

C7H12FN (±0.19 kcal/mol)

isomer            ΔH relative to the lowest isomer listed (kcal/mol)
C/N=C(\CF)C1CCC1  0.0
C/N=C(/CF)C1CCC1  0.5

C9H14F2 (±0.5 kcal/mol)

isomer                          ΔH relative to the lowest isomer listed (kcal/mol)
FC(F)[C@@H]1CC[C@H]2CCC[C@H]21  0.0
FC(F)[C@@H]1CCC[C@H]2CC[C@H]21  17.8
CC(C)(C)C=C=CCC(F)F             37.8

C13H13NO (±0.2 kcal/mol)

isomer                               ΔH relative to the lowest isomer listed (kcal/mol)
N#C[C@@H]1CCC(=O)[C@@H](c2ccccc2)C1  0.0
N#C[C@@H]1CCC(=O)[C@H](c2ccccc2)C1   0.8

C9H19N (±0.5 kcal/mol)

isomer                       ΔH relative to the lowest isomer listed (kcal/mol)
CCC1(CN)CCCCC1               0.0
CC(C)[C@@H]1CCCCCN1          8.4
C[C@@H]1CCN(C(C)(C)C)C1      8.7
CCC/N=C/CC(C)(C)C            10.8
C=CCC[C@@H](CC)CCN           21.5
CCC[C@@H](CN)C1CCC1          24.4
CC(C)[C@@H]1C[N@@]1C(C)(C)C  24.7
CC(C)C/C=C/CN(C)C            26.5

C8H13N3O (±0.5 kcal/mol)

isomer                       ΔH relative to the lowest isomer listed (kcal/mol)
C=CC[C@@H](N)C(=O)NCCC#N     0.0
CN(C)[C@@H]1CCN(C#N)C(=O)C1  10.8
O[C@@H](C1CCCC1)n1ccnn1      17.3
CNc1ccc(O)cc1N(C)N           24.9

C9H9BO3S (±0.2 kcal/mol)

isomer                       ΔH relative to the lowest isomer listed (kcal/mol)
C=C/C=C(\B(O)O)C(=O)c1cccs1  0.0
C=C/C=C(/B(O)O)C(=O)c1cccs1  1.0